# Reaction thermochemistry, computed (isolated molecules, 298.15 K, machine-learned potential, ±0.6 kcal/mol)

| reaction | type | heat of reaction (kcal/mol) | ΔG (kcal/mol) |
| --- | --- | --- | --- |
| FC(F)c1csnc1Cl + Cl = FC(F)c1cnsc1 + ClCl | reverse of the chlorination of the aromatic ring | 28.4 | 27.8 |
| O=[N+]([O-])c1sncc1C(F)F + O = FC(F)c1cnsc1 + O[N+](=O)[O-] | reverse of the nitration of the aromatic ring with nitric acid | 20.9 | 19.3 |
| O=[N+]([O-])c1nscc1C(F)F + O = FC(F)c1cnsc1 + O[N+](=O)[O-] | reverse of the nitration of the aromatic ring with nitric acid | 24.0 | 22.3 |
| FC(F)(Cl)c1cnsc1 + Cl = FC(F)c1cnsc1 + ClCl | reverse of the chlorination of a saturated carbon | 29.2 | 28.4 |
| CO + NCCCO = COOCCCN + [H][H] | reverse of the reduction of the peroxide with hydrogen | 69.8 | 72.5 |
| COOCC(Cl)CN + Cl = COOCCCN + ClCl | reverse of the chlorination of a saturated carbon | 31.9 | 31.2 |
| CCN + CCOOC = COOCCCN + C | reverse of the exchange of groups with methane | -2.8 | -0.5 |
| CCCN + COOC = COOCCCN + C | reverse of the exchange of groups with methane | -5.9 | -3.8 |
| COC(C)C1CO1 = C=C(OC)C1CO1 + [H][H] | reverse of the hydrogenation of the C=C bond | 26.2 | 17.8 |
| C=COC + CC1CO1 = C=C(OC)C1CO1 + C | reverse of the exchange of groups with methane | -5.5 | -3.6 |
| COC(Br)(CBr)C1CO1 = C=C(OC)C1CO1 + BrBr | reverse of the addition of bromine to the C=C bond | 24.9 | 13.2 |
| COC(C)(Br)C1CO1 = C=C(OC)C1CO1 + Br | reverse of the addition of hydrogen bromide to the C=C bond | 16.7 | 5.8 |
| [SiH3]C(Br)CCl + Cl = CC([SiH3])Br + ClCl | reverse of the chlorination of a saturated carbon | 27.5 | 27.1 |
| CC + [SiH3]CBr = CC([SiH3])Br + C | reverse of the exchange of groups with methane | -3.8 | -2.9 |
| C=C[SiH3] + Br = CC([SiH3])Br | reverse of the loss of hydrogen bromide | -17.6 | -7.1 |
| CC([SiH3])Cl + Br = CC([SiH3])Br + Cl | reverse of the exchange of bromine for chlorine | -2.8 | -2.8 |
| CSCC(=O)NCC(N)=O = CSCC(=O)NCC#N + O | reverse of the addition of water to the C≡N bond | 22.3 | 10.4 |
| CC#N + CNC(=O)CSC = CSCC(=O)NCC#N + C | reverse of the exchange of groups with methane | 0.7 | 2.8 |
| C#N + CCNC(=O)CSC = CSCC(=O)NCC#N + C | reverse of the exchange of groups with methane | -5.3 | -4.7 |
| CSCC(=O)NC(Cl)C#N + Cl = CSCC(=O)NCC#N + ClCl | reverse of the chlorination of a saturated carbon | 25.3 | 24.5 |
| ClCNc1nnn[nH]1 + Cl = CNc1nnn[nH]1 + ClCl | reverse of the chlorination of a saturated carbon | 30.3 | 29.6 |
| O=CN1CCC(Cl)C1=O + Cl = O=CN1CCCC1=O + ClCl | reverse of the chlorination of a saturated carbon | 26.3 | 25.7 |
| O=C(O)N1CCCC1=O + O = O=CN1CCCC1=O + OO | reverse of the oxidation of the C(=O)-H group with hydrogen peroxide | 85.3 | 83.4 |
| O=CN1CC(Cl)CC1=O + Cl = O=CN1CCCC1=O + ClCl | reverse of the chlorination of a saturated carbon | 28.5 | 28.0 |
| ClC1OCCCCCO1 + Cl = C1CCOCOCC1 + ClCl | reverse of the chlorination of a saturated carbon | 33.4 | 32.8 |
| ClC1CCOCOCC1 + Cl = C1CCOCOCC1 + ClCl | reverse of the chlorination of a saturated carbon | 31.1 | 30.7 |
| OC(CF)CS = O=C(CF)CS + [H][H] | reverse of the hydrogenation of the C=O bond | 18.7 | 9.3 |
| O=C(CS)C(F)Cl + Cl = O=C(CF)CS + ClCl | reverse of the chlorination of a saturated carbon | 27.5 | 27.1 |
| CCS + O=CCF = O=C(CF)CS + C | reverse of the exchange of groups with methane | -9.1 | -6.9 |
| N#CC(O)(CF)CS = O=C(CF)CS + C#N | reverse of the addition of hydrogen cyanide to the carbonyl group | 12.6 | 0.9 |
| O=[N+]([O-])CCNCS = O=[N+]([O-])CC=NCS + [H][H] | reverse of the hydrogenation of the C=N bond | 24.5 | 15.4 |
| CC=NCS + C[N+](=O)[O-] = O=[N+]([O-])CC=NCS + C | reverse of the exchange of groups with methane | -0.3 | 2.3 |
| O=[N+]([O-])CC=NC(S)Cl + Cl = O=[N+]([O-])CC=NCS + ClCl | reverse of the chlorination of a saturated carbon | 28.4 | 27.5 |
| NCC=NCS + 2 O = O=[N+]([O-])CC=NCS + 3 [H][H] | reverse of the reduction of the nitro group with hydrogen | 106.6 | 103.4 |
| O=[N+]([O-])c1cc(S)nnc1O + O = Oc1ccc(S)nn1 + O[N+](=O)[O-] | reverse of the nitration of the aromatic ring with nitric acid | 22.3 | 20.8 |
| Oc1nnc(S)cc1Cl + Cl = Oc1ccc(S)nn1 + ClCl | reverse of the chlorination of the aromatic ring | 26.4 | 26.0 |
| Oc1cc(Cl)c(S)nn1 + Cl = Oc1ccc(S)nn1 + ClCl | reverse of the chlorination of the aromatic ring | 27.9 | 27.2 |
| O=[N+]([O-])c1cc(O)nnc1S + O = Oc1ccc(S)nn1 + O[N+](=O)[O-] | reverse of the nitration of the aromatic ring with nitric acid | 23.3 | 21.6 |
| Nc1csc(NO)c1Cl + Cl = Nc1csc(NO)c1 + ClCl | reverse of the chlorination of the aromatic ring | 29.7 | 29.2 |
| Nc1csc(NO)c1[N+](=O)[O-] + O = Nc1csc(NO)c1 + O[N+](=O)[O-] | reverse of the nitration of the aromatic ring with nitric acid | 35.1 | 32.6 |
| Nc1cc(NO)sc1[N+](=O)[O-] + O = Nc1csc(NO)c1 + O[N+](=O)[O-] | reverse of the nitration of the aromatic ring with nitric acid | 35.4 | 33.5 |
| Nc1cc(NO)sc1Cl + Cl = Nc1csc(NO)c1 + ClCl | reverse of the chlorination of the aromatic ring | 26.7 | 26.3 |